## Reaction thermochemistry (computed, gas phase, 298.15 K, machine-learned potential, ±3 kJ/mol)

reaction	heat of reaction (kJ/mol)	Gibbs energy of reaction (kJ/mol)
Cc1cc2cccc(C(N)=O)c2[nH]1 + nitric acid (O[N+](=O)[O-]) ⇌ Cc1[nH]c2c(C(N)=O)cccc2c1[N+](=O)[O-] + water (O)	-135	-128
Cc1cc2cccc(C3CC3)c2[nH]1 + hydrogen ([H][H]) ⇌ CCCc1cccc2cc(C)[nH]c12	-149	-116
Cc1cc2cccc(F)c2[nH]1 + nitric acid (O[N+](=O)[O-]) ⇌ Cc1[nH]c2c(F)cccc2c1[N+](=O)[O-] + water (O)	-131	-124
Cc1cc2cccc(N(C)C)c2[nH]1 + nitric acid (O[N+](=O)[O-]) ⇌ Cc1cc2cc([N+](=O)[O-])cc(N(C)C)c2[nH]1 + water (O)	-140	-134
Cc1cc2cccc(N)c2[nH]1 + chlorine (ClCl) ⇌ Cc1cc2c(Cl)ccc(N)c2[nH]1 + hydrogen chloride (Cl)	-127	-125
Cc1cc2cccc(S(C)(=O)=O)c2[nH]1 + chlorine (ClCl) ⇌ Cc1cc2ccc(Cl)c(S(C)(=O)=O)c2[nH]1 + hydrogen chloride (Cl)	-107	-104
Cc1cc2ccccc2[nH]1 + nitric acid (O[N+](=O)[O-]) ⇌ Cc1cc2cccc([N+](=O)[O-])c2[nH]1 + water (O)	-145	-138